**Heats of reaction (calculated, isolated molecules, 298.15 K, from a machine-learned potential, ±0.6 kcal/mol)**

reaction: heat of reaction (kcal/mol)
C#CCCCCCC=C + chlorine (ClCl) ⇌ C#CC(Cl)CCCCC=C + hydrogen chloride (Cl): -27.0
C#CCCCCCC=C + hydrogen chloride (Cl) ⇌ C#CCCCCCC(C)Cl: -18.1
C#CCCCCCC=C + hydrogen ([H][H]) ⇌ C=CCCCCCC=C: -39.5
C#CCCCCCC=C + hydrogen chloride (Cl) ⇌ C#CCCCCCCCCl: -14.9